**Computed electron affinities of radicals (isolated molecules, 298.15 K, ±2 kJ/mol)**

radical	anion	electron affinity (kJ/mol)
[O]Cc1cnc(S)nc1	[O-]Cc1cnc(S)nc1	254.8
OCc1cnc([S])nc1	OCc1cnc([S-])nc1	282.5
[CH2]C(=O)OC1CC(=O)N(OC)C1	[CH2-]C(=O)OC1CC(=O)N(OC)C1	214.1
CON1CC(OC(C)=O)[CH]C1=O	CON1CC(OC(C)=O)[CH-]C1=O	233.7
[CH2]C(=O)Oc1ncccc1C(=O)O	[CH2-]C(=O)Oc1ncccc1C(=O)O	287.9
CC(=O)Oc1ncccc1C([O])=O	CC(=O)Oc1ncccc1C(=O)[O-]	386.6